**Computed reaction enthalpies from bond strengths (gas phase, 298.15 K, bond dissociation enthalpies in kJ/mol, ±3 kJ/mol)**

NC(=O)C(O)CC(=O)COC(F)(F)F + O -> O=C(CO)COC(F)(F)F + NC(=O)CO; broken C-C in NC(=O)C(O)CC(=O)COC(F)(F)F 304, O-H in O 496; formed C-O in O=C(CO)COC(F)(F)F 370, C-H in NC(=O)CO 355; ΔH 800 - 725 = 75 kJ/mol

Nc1ccc(C(O)CC(=O)Cc2ccco2)cc1 + F -> Nc1ccc(C(O)CF)cc1 + O=CCc1ccco1; broken C-C in Nc1ccc(C(O)CC(=O)Cc2ccco2)cc1 371, F-H in F 570; formed C-F in Nc1ccc(C(O)CF)cc1 480, C-H in O=CCc1ccco1 377; ΔH 941 - 857 = 84 kJ/mol